## Calculated reaction thermochemistry (isolated molecules, 298.15 K, ±0.5 to 1.2 kcal/mol)

reaction: type | reaction enthalpy (kcal/mol) | Gibbs energy of reaction (kcal/mol)
CC1(CN(N)c2cc(S)cc3cnnc(C=NO)c23)CCC1 + ClCl -> CC1(CN(N)c2cc(S)c(Cl)c3cnnc(C=NO)c23)CCC1 + Cl: chlorination of the aromatic ring | -29.2 | -28.3
CC1(CN(N)c2cc(S)cc3cnnc(C=NO)c23)CCC1 + C -> CC1(C)CCC1 + CN(N)c1cc(S)cc2cnnc(C=NO)c12: exchange of groups with methane | 5.8 | 1.6
CC1(CN)CCC1(Cl)NN -> CC1(CN)CC=C1NN + Cl: loss of hydrogen chloride | 18.0 | 6.1
CC1(CN)CCC1(Cl)NN + C -> CC1(C)CCC1(Cl)NN + CN: exchange of groups with methane | 5.3 | 2.9
CC1(CNN)CC1 + [H][H] -> CC(C)(C)CNN: opening of the three-membered ring with hydrogen | -36.5 | -28.4
CC1(CNN)CC1 + ClCl -> CC1(CNN)CC1Cl + Cl: chlorination of a saturated carbon | -28.3 | -27.8
CC1(CNc2cc(Cl)c3c(c2)SCC3)CCc2nccnc2C1 + C -> CC1(C)CCc2nccnc2C1 + CNc1cc(Cl)c2c(c1)SCC2: exchange of groups with methane | 3.6 | -0.2
CC1(CNc2cc(Cl)c3c(c2)SCC3)CCc2nccnc2C1 + ClCl -> CC1(CNc2cc(Cl)c3c(c2)SCC3)Cc2nccnc2C(Cl)C1 + Cl: chlorination of a saturated carbon | -28.4 | -27.2